Computed effects of one substituent (isolated molecules, 298.15 K, machine-learned potential, ±0.6 kcal/mol):

Bond dissociation enthalpy

substituent	molecule	product	bond dissociation enthalpy (kcal/mol)
acetoxy	COc1ccc(CC(=O)COC(C)=O)cc1	COc1ccc(CC(=O)[CH]OC(C)=O)cc1 + [H]	90.8
2-hydroxyethyl	COc1ccc(CC(=O)CCCO)cc1	COc1ccc(CC(=O)[CH]CCO)cc1 + [H]	91.8
bromo	COc1ccc(CC(=O)CBr)cc1	COc1ccc(CC(=O)[CH]Br)cc1 + [H]	92.3
propargyl	C#CCCC(=O)Cc1ccc(OC)cc1	C#CC[CH]C(=O)Cc1ccc(OC)cc1 + [H]	93.2
silyl	COc1ccc(CC(=O)C[SiH3])cc1	COc1ccc(CC(=O)[CH][SiH3])cc1 + [H]	95.0
H	COc1ccc(CC(C)=O)cc1	[CH2]C(=O)Cc1ccc(OC)cc1 + [H]	96.3

substituent	molecule	product	bond dissociation enthalpy (kcal/mol)
dimethylamino	C=CCNC(=O)c1cccc(N(C)C)c1	[CH2]C=C + CN(C)c1cccc(C([NH])=O)c1	79.4
tert-butyl	C=CCNC(=O)c1cccc(C(C)(C)C)c1	[CH2]C=C + CC(C)(C)c1cccc(C([NH])=O)c1	79.4
methyl	C=CCNC(=O)c1cccc(C)c1	[CH2]C=C + Cc1cccc(C([NH])=O)c1	79.5
ethyl	C=CCNC(=O)c1cccc(CC)c1	[CH2]C=C + CCc1cccc(C([NH])=O)c1	79.5
H	C=CCNC(=O)c1ccccc1	[CH2]C=C + [NH]C(=O)c1ccccc1	79.5
amino	C=CCNC(=O)c1cccc(N)c1	[CH2]C=C + [NH]C(=O)c1cccc(N)c1	79.5
isopropyl	C=CCNC(=O)c1cccc(C(C)C)c1	[CH2]C=C + CC(C)c1cccc(C([NH])=O)c1	79.5
methoxy	C=CCNC(=O)c1cccc(OC)c1	[CH2]C=C + COc1cccc(C([NH])=O)c1	79.5
hydroxymethyl	C=CCNC(=O)c1cccc(CO)c1	[CH2]C=C + [NH]C(=O)c1cccc(CO)c1	79.5
methylthio	C=CCNC(=O)c1cccc(SC)c1	[CH2]C=C + CSc1cccc(C([NH])=O)c1	79.5
vinyl	C=CCNC(=O)c1cccc(C=C)c1	[CH2]C=C + C=Cc1cccc(C([NH])=O)c1	79.6
cyclopropyl	C=CCNC(=O)c1cccc(C2CC2)c1	[CH2]C=C + [NH]C(=O)c1cccc(C2CC2)c1	79.6
phenyl	C=CCNC(=O)c1cccc(-c2ccccc2)c1	[CH2]C=C + [NH]C(=O)c1cccc(-c2ccccc2)c1	79.6
acetoxy	C=CCNC(=O)c1cccc(OC(C)=O)c1	[CH2]C=C + CC(=O)Oc1cccc(C([NH])=O)c1	79.7
aminomethyl	C=CCNC(=O)c1cccc(CN)c1	[CH2]C=C + [NH]C(=O)c1cccc(CN)c1	79.7
mercapto	C=CCNC(=O)c1cccc(S)c1	[CH2]C=C + [NH]C(=O)c1cccc(S)c1	79.8
fluoro	C=CCNC(=O)c1cccc(F)c1	[CH2]C=C + [NH]C(=O)c1cccc(F)c1	79.8
hydroxy	C=CCNC(=O)c1cccc(O)c1	[CH2]C=C + [NH]C(=O)c1cccc(O)c1	79.8
ethynyl	C#Cc1cccc(C(=O)NCC=C)c1	C#Cc1cccc(C([NH])=O)c1 + [CH2]C=C	79.9
chloro	C=CCNC(=O)c1cccc(Cl)c1	[CH2]C=C + [NH]C(=O)c1cccc(Cl)c1	79.9
bromo	C=CCNC(=O)c1cccc(Br)c1	[CH2]C=C + [NH]C(=O)c1cccc(Br)c1	79.9
acetyl	C=CCNC(=O)c1cccc(C(C)=O)c1	[CH2]C=C + CC(=O)c1cccc(C([NH])=O)c1	80.0
acetamido	C=CCNC(=O)c1cccc(NC(C)=O)c1	[CH2]C=C + CC(=O)Nc1cccc(C([NH])=O)c1	80.0
carbamoyl	C=CCNC(=O)c1cccc(C(N)=O)c1	[CH2]C=C + [NH]C(=O)c1cccc(C(N)=O)c1	80.0
trifluoromethyl	C=CCNC(=O)c1cccc(C(F)(F)F)c1	[CH2]C=C + [NH]C(=O)c1cccc(C(F)(F)F)c1	80.1
methoxycarbonyl	C=CCNC(=O)c1cccc(C(=O)OC)c1	[CH2]C=C + COC(=O)c1cccc(C([NH])=O)c1	80.1
carboxy	C=CCNC(=O)c1cccc(C(=O)O)c1	[CH2]C=C + [NH]C(=O)c1cccc(C(=O)O)c1	80.2
formyl	C=CCNC(=O)c1cccc(C=O)c1	[CH2]C=C + [NH]C(=O)c1cccc(C=O)c1	80.2
cyano	C=CCNC(=O)c1cccc(C#N)c1	[CH2]C=C + N#Cc1cccc(C([NH])=O)c1	80.2
methylsulfonyl	C=CCNC(=O)c1cccc(S(C)(=O)=O)c1	[CH2]C=C + CS(=O)(=O)c1cccc(C([NH])=O)c1	80.6
nitro	C=CCNC(=O)c1cccc([N+](=O)[O-])c1	[CH2]C=C + [NH]C(=O)c1cccc([N+](=O)[O-])c1	80.6

Deprotonation enthalpy

substituent	molecule	product	deprotonation enthalpy (kcal/mol)
nitro	CC(=O)OCCCC[N+](=O)[O-]	CC(=O)OCCC[CH-][N+](=O)[O-]	352.0
formyl	CC(=O)OCCCCC=O	CC(=O)OCCC[CH-]C=O	358.0
acetyl	CC(=O)CCCCOC(C)=O	CC(=O)[CH-]CCCOC(C)=O	360.8
carboxy	CC(=O)OCCCCC(=O)O	CC(=O)OCCC[CH-]C(=O)O	365.0
methylsulfonyl	CC(=O)OCCCCS(C)(=O)=O	CC(=O)OCCC[CH-]S(C)(=O)=O	365.6
methoxycarbonyl	COC(=O)CCCCOC(C)=O	COC(=O)[CH-]CCCOC(C)=O	367.4
cyano	CC(=O)OCCCCC#N	CC(=O)OCCC[CH-]C#N	371.1
carbamoyl	CC(=O)OCCCCC(N)=O	CC(=O)OCCC[CH-]C(N)=O	372.2